Computed geometry (isolated molecules, Å, at the energy minimum)

23
C6H11BO5
C 1.0377 1.1080 -0.3393
O -1.1040 -1.4218 -2.6916
H -1.6846 1.2482 -1.1217
O -0.9765 2.1289 0.4169
B -1.1794 -0.5498 -1.6594
H -1.1654 -0.4520 0.5737
C 0.8890 -0.4003 -0.0918
H 2.0879 1.3785 -0.2303
H 1.6297 3.1065 1.6456
H 1.5127 -0.9277 -0.8138
O -0.1533 -3.2151 -0.7692
H 0.1364 2.8088 2.5698
C -0.5434 -2.3883 0.0259
H -0.6983 -2.2513 -2.4127
H 1.2750 -0.6455 0.9011
H 0.7169 1.3538 -1.3507
C 0.2002 1.9038 0.6345
O -0.9862 -2.7378 1.2457
H -0.9295 -3.7016 1.2922
H 1.3741 1.5352 2.3806
C -0.5681 -0.9109 -0.2136
C 0.8655 2.3699 1.8967
O -1.7365 0.6605 -1.8886

Structure: CC(=O)CC[C@@H](B(O)O)C(=O)O